Heats of reaction, computed (gas phase, 298.15 K, ±3 kJ/mol)

| reaction | type | heat of reaction (kJ/mol) |
| --- | --- | --- |
| CC(=O)C(N)C(=O)NCCc1ccccc1 + CN → CN=C(C)C(N)C(=O)NCCc1ccccc1 + O | imine formation with methylamine | 3 |
| CC(=O)C(N)C(=O)NCCc1ccccc1 + [H][H] → CC(O)C(N)C(=O)NCCc1ccccc1 | hydrogenation of the C=O bond | -58 |
| CC(=O)C(N)C(=O)NCCc1ccccc1 + C → CC(C)=O + NCC(=O)NCCc1ccccc1 | exchange of groups with methane | 27 |
| CC(=O)C(N)C(=O)NCCc1ccccc1 + O[N+](=O)[O-] → CC(=O)C(N)C(=O)NCCc1ccc([N+](=O)[O-])cc1 + O | nitration of the aromatic ring with nitric acid | -127 |
| CC(=O)C(N)C(=O)NCS + ClCl → NC(C(=O)CCl)C(=O)NCS + Cl | chlorination of a saturated carbon | -102 |
| CC(=O)C(N)C(=O)NCS + O → CC(=O)C(N)C(=O)O + NCS | hydrolysis of the C(=O)-N bond | 32 |
| CC(=O)C(N)C(=O)NCS + NO → CC(=NO)C(N)C(=O)NCS + O | oxime formation | -37 |
| CC(=O)C(N)C(=O)NCS + C → CC(=O)C(C)N + O=CNCS | exchange of groups with methane | 51 |
| CC(=O)C(N)C(=O)NCc1ccc([N+](=O)[O-])cc1 + O → CC(O)(O)C(N)C(=O)NCc1ccc([N+](=O)[O-])cc1 | hydration of the carbonyl group | -25 |
| CC(=O)C(N)C(=O)NCc1ccc([N+](=O)[O-])cc1 + ClCl → CC(=O)C(N)(Cl)C(=O)NCc1ccc([N+](=O)[O-])cc1 + Cl | chlorination of a saturated carbon | -120 |
| CC(=O)C(N)C(=O)NCc1ccc([N+](=O)[O-])cc1 + NO → CC(=NO)C(N)C(=O)NCc1ccc([N+](=O)[O-])cc1 + O | oxime formation | -39 |
| CC(=O)C(N)C(=O)NCc1ccc([N+](=O)[O-])cc1 + ClCl → NC(C(=O)CCl)C(=O)NCc1ccc([N+](=O)[O-])cc1 + Cl | chlorination of a saturated carbon | -103 |
| CC(=O)CC(N)C(=O)NCC(=O)O → CNC(=O)C(N)CC(C)=O + O=C=O | loss of carbon dioxide | -26 |
| CC(=O)CC(N)C(=O)NCC(=O)O + CN → CN=C(C)CC(N)C(=O)NCC(=O)O + O | imine formation with methylamine | 0 |
| CC(=O)CC(N)C(=O)NCC(=O)O + O → CC(O)(O)CC(N)C(=O)NCC(=O)O | hydration of the carbonyl group | -27 |
| CC(=O)CC(N)C(=O)NCC(=O)O + ClCl → CC(=O)C(Cl)C(N)C(=O)NCC(=O)O + Cl | chlorination of a saturated carbon | -111 |